Heats of reaction (calculated, gas phase, 298.15 K, ±4 kJ/mol)

reaction: type; ΔH (kJ/mol); Gibbs energy of reaction (kJ/mol); log10 K
FC(F)(F)OC1CCCC(SCC2CSc3nsnc32)C1 + ClCl (chlorine) → FC(F)(F)OC1CCCC(SCC2CSc3nsnc32)C1Cl + Cl (hydrogen chloride): chlorination of a saturated carbon; -118.5; -115.8; 20.3
FC(F)(F)OC1CCCCC(CC2CCCC2)C1 + ClCl (chlorine) → FC(F)(F)OC1CCCCC(CC2CCC(Cl)C2)C1 + Cl (hydrogen chloride): chlorination of a saturated carbon; -132.0; -127.0; 22.2
FC(F)(F)OC1CCCCSCS1 + OO (hydrogen peroxide) → O=S1CSCCCCC1OC(F)(F)F + O (water): oxidation of the sulfur atom with hydrogen peroxide; -191.9; -186.9; 32.7
FC(F)(F)OC1CCNc2cnoc21 + ClCl (chlorine) → FC(F)(F)OC1CCNc2c(Cl)noc21 + Cl (hydrogen chloride): chlorination of the aromatic ring; -112.8; -110.4; 19.3
FC(F)(F)OC1CCOCC1 + ClCl (chlorine) → FC(F)(F)OC1CCOCC1Cl + Cl (hydrogen chloride): chlorination of a saturated carbon; -123.1; -120.8; 21.2